# Calculated deprotonation enthalpies (gas phase, 298.15 K, machine-learned potential, ±0.5 kcal/mol)

## CN(C)C1CC(C#N)CO1

| ion formed | atom | deprotonation enthalpy (kcal/mol) |
| --- | --- | --- |
| CN(C)C1C[C-](C#N)CO1 | C | 366.6 |

## CC(CN)c1ccncc1

| ion formed | atom | deprotonation enthalpy (kcal/mol) |
| --- | --- | --- |
| CC(C[NH-])c1ccncc1 | N | 386.1 |

## CC(=O)c1ccc2cc(C(=O)O)oc2c1

| ion formed | atom | deprotonation enthalpy (kcal/mol) |
| --- | --- | --- |
| CC(=O)c1ccc2cc(C(=O)[O-])oc2c1 | O | 329.8 |
| [CH2-]C(=O)c1ccc2cc(C(=O)O)oc2c1 | C | 355.3 |

## CCCC(O)CN(C)C

| ion formed | atom | deprotonation enthalpy (kcal/mol) |
| --- | --- | --- |
| CCCC([O-])CN(C)C | O | 373.4 |

## CC(=O)ON=CCCl

| ion formed | atom | deprotonation enthalpy (kcal/mol) |
| --- | --- | --- |
| [CH2-]C(=O)ON=CCCl | C | 362.6 |

## CC(=O)C1C(=O)NC(=O)C1N(C)C

| ion formed | atom | deprotonation enthalpy (kcal/mol) |
| --- | --- | --- |
| CC(=O)[C-]1C(=O)NC(=O)C1N(C)C | C | 331.8 |
| CC(=O)C1C(=O)[N-]C(=O)C1N(C)C | N | 334.4 |
| CC(=O)C1C(=O)NC(=O)[C-]1N(C)C | C | 350.7 |
| [CH2-]C(=O)C1C(=O)NC(=O)C1N(C)C | C | 353.2 |

## OCC1CC(Cc2ccccc2)CO1

| ion formed | atom | deprotonation enthalpy (kcal/mol) |
| --- | --- | --- |
| [O-]CC1CC(Cc2ccccc2)CO1 | O | 366.6 |

## CC(=O)Nc1cc(O)on1

| ion formed | atom | deprotonation enthalpy (kcal/mol) |
| --- | --- | --- |
| CC(=O)Nc1cc([O-])on1 | O | 323.9 |
| CC(=O)[N-]c1cc(O)on1 | N | 344.4 |
| [CH2-]C(=O)Nc1cc(O)on1 | C | 362.9 |